Isomers (calculated, isolated molecules, 298.15 K)

**C7H12O3 (±0.2 kcal/mol)**

isomer: relative enthalpy (kcal/mol)
- O=C(O)CC/C=C\CCO: 2.7
- O=C(O)CC/C=C/CCO: 0.0

**C8H14N2 (±0.2 kcal/mol)**

- C=C[C@H](N)N/C=C\C(=C)C: 1.0
- C=C[C@H](N)N/C=C/C(=C)C: 0.0

**C10H19NO (±0.5 kcal/mol)**

- C[C@H]1CCN(C(C)(C)C)C(=O)C1: 0.7
- CN1CC[C@H](C(C)(C)C)CC1=O: 0.0